# Heats of reaction, calculated (gas phase, 298.15 K, ±0.7 kcal/mol)

reaction: ΔH (kcal/mol), ΔG (kcal/mol)
c1[nH]c(C2CC2)nc1C1CC1 + ClCl (chlorine) → ClC1CC1c1nc(C2CC2)c[nH]1 + Cl (hydrogen chloride): -26.9, -26.3
c1[nH]c(C2CC2)nc1C1CC1 + [H][H] (hydrogen) → CCCc1c[nH]c(C2CC2)n1: -35.1, -27.7
CN(C)c1ccc2cc[nH]c2c1 + O[N+](=O)[O-] (nitric acid) → CN(C)c1ccc2cc([N+](=O)[O-])[nH]c2c1 + O (water): -31.5, -30.3
CN(C)c1ccc2cc[nH]c2c1 + ClCl (chlorine) → CN(CCl)c1ccc2cc[nH]c2c1 + Cl (hydrogen chloride): -34.0, -33.1
CS(=O)N1CC1O + ClCl (chlorine) → CS(=O)N1C(O)C1Cl + Cl (hydrogen chloride): -28.6, -29.2
CS(=O)N1CC1O + ClCl (chlorine) → CS(=O)N1CC1(O)Cl + Cl (hydrogen chloride): -28.9, -28.3
Cc1ccc(CC(CO)c2cccs2)cc1 + C (methane) → CCc1ccc(C)cc1 + OCCc1cccs1 (2-(2-hydroxyethyl)thiophene): 5.3, 2.2
Cc1ccc(CC(CO)c2cccs2)cc1 + ClCl (chlorine) → Cc1ccc(CC(CO)c2cc(Cl)cs2)cc1 + Cl (hydrogen chloride): -27.4, -26.7